Conformers, calculated (isolated molecules, atoms numbered as in the SMILES, hydrogens last, machine-learned potential, ±0.4 kJ/mol):

CS[C@@H]1CCSCS1:

| conformer | shape | relative energy (kJ/mol) |
| --- | --- | --- |
| 1 | C1-S2-C3-C4 -167°; S2 on C3 equatorial | 0.0 |
| 2 | C1-S2-C3-C4 57°; S2 on C3 equatorial | 1.3 |
| 3 | C1-S2-C3-C4 -80°; S2 on C3 equatorial | 8.8 |
| 4 | C1-S2-C3-C4 -165° | 13.1 |
| 5 | C1-S2-C3-C4 56° | 16.4 |

O=C(O)C(C(=O)O)C1CCC1:

| conformer | shape | relative energy (kJ/mol) |
| --- | --- | --- |
| 1 | O1-C2-O3-H12 0°; O1-C2-C4-C5 36°; C2-C4-C5-O6 152°; C4-C5-O7-H14 10°; C2-C4-C8-C9 -172°; hydrogen bond O7-H···O1 1.80 Å | 0.0 |
| 2 | O1-C2-O3-H12 175°; O1-C2-C4-C5 -156°; C2-C4-C5-O6 -31°; C4-C5-O7-H14 177°; C2-C4-C8-C9 55°; hydrogen bond O3-H···O6 1.77 Å | 1.5 |
| 3 | O1-C2-O3-H12 176°; O1-C2-C4-C5 -154°; C2-C4-C5-O6 -36°; C4-C5-O7-H14 178°; C2-C4-C8-C9 67°; hydrogen bond O3-H···O6 1.80 Å | 2.8 |
| 4 | O1-C2-O3-H12 -3°; O1-C2-C4-C5 112°; C2-C4-C5-O6 -34°; C4-C5-O7-H14 177°; C2-C4-C8-C9 -67° | 2.9 |
| 5 | O1-C2-O3-H12 -173°; O1-C2-C4-C5 147°; C2-C4-C5-O6 43°; C4-C5-O7-H14 -178°; C2-C4-C8-C9 68°; hydrogen bond O3-H···O6 1.83 Å | 4.1 |